Distorted molecules, computed positions (Å), relaxed positions (Å), forces (eV/Å, ±0.009) and work on the way back, half of force times distance (eV). Atoms in the order of the SMILES, hydrogens last

N=C(Br)CCc1ccccc1:

atom x y z x0 y0 z0 Fx Fy Fz work
N1 -0.567 3.591 -1.211 -0.555 3.572 -1.233 0.418 -0.780 -1.912 0.031
C2 -0.566 3.185 -0.059 -0.599 3.146 -0.057 -0.648 -1.592 2.011 0.044
Br3 -0.964 4.338 1.449 -0.978 4.303 1.462 0.048 0.112 0.219 -0.001
C4 -0.406 1.729 0.352 -0.374 1.726 0.353 1.819 1.000 -0.265 0.027
C5 -0.041 0.829 -0.822 -0.032 0.811 -0.822 -0.396 -0.174 0.098 0.000
C6 0.162 -0.571 -0.344 0.169 -0.601 -0.346 0.275 -1.545 0.486 0.024
C7 1.415 -1.009 0.122 1.417 -1.030 0.105 -0.280 0.577 -0.302 -0.004
C8 1.568 -2.313 0.599 1.593 -2.318 0.597 1.432 -0.279 0.422 0.018
C9 0.517 -3.213 0.654 0.518 -3.198 0.645 -0.613 1.495 -0.773 0.014
C10 -0.740 -2.785 0.171 -0.731 -2.783 0.196 0.757 -1.733 0.994 0.014
C11 -0.899 -1.530 -0.296 -0.901 -1.493 -0.295 -0.665 2.907 -1.029 0.054
H12 -0.751 4.548 -1.311 -0.737 4.566 -1.308 -0.209 1.594 -0.215 0.013
H13 -1.267 1.373 0.860 -1.272 1.374 0.867 -0.893 -0.122 0.429 0.004
H14 0.423 1.709 1.083 0.421 1.708 1.101 -0.380 -0.058 -0.143 -0.001
H15 -0.845 0.848 -1.548 -0.836 0.855 -1.556 -0.140 0.083 -0.218 0.001
H16 0.851 1.191 -1.316 0.865 1.182 -1.315 0.155 0.130 -0.052 0.000
H17 2.279 -0.315 0.106 2.259 -0.349 0.065 -0.610 -0.549 -0.002 0.015
H18 2.586 -2.625 0.931 2.568 -2.635 0.939 -0.998 0.224 -0.220 0.007
H19 0.643 -4.182 1.043 0.653 -4.201 1.024 0.166 -0.965 0.331 0.007
H20 -1.572 -3.475 0.218 -1.571 -3.463 0.225 -0.048 0.083 -0.094 0.000
H21 -1.897 -1.180 -0.645 -1.875 -1.175 -0.648 0.806 -0.408 0.236 0.007

Sum of the work: 0.275 eV. Energy above the relaxed shape: 0.273 eV

CC(=O)CCC#CCCl:

atom x y z x0 y0 z0 Fx Fy Fz work
C1 0.717 2.046 2.645 0.697 2.063 2.626 -1.319 1.301 -1.252 0.036
C2 0.888 0.669 2.054 0.887 0.687 2.043 -0.790 1.943 -1.130 0.024
O3 1.486 -0.191 2.601 1.522 -0.172 2.614 1.202 -1.774 1.257 0.013
C4 0.257 0.449 0.702 0.240 0.433 0.699 -0.996 -0.257 -0.271 0.011
C5 0.494 -0.969 0.194 0.493 -0.981 0.193 -0.158 -0.007 0.183 0.000
C6 -0.152 -1.208 -1.082 -0.155 -1.206 -1.097 -1.147 -0.125 -2.056 0.017
C7 -0.738 -1.347 -2.151 -0.706 -1.348 -2.160 1.132 0.119 2.042 0.009
C8 -1.384 -1.553 -3.415 -1.366 -1.525 -3.439 1.134 1.485 -1.448 0.048
Cl9 -2.290 -0.021 -3.926 -2.284 -0.058 -3.918 0.329 -0.734 0.200 0.015
H10 1.194 2.133 3.599 1.203 2.132 3.584 0.333 0.007 0.377 -0.001
H11 -0.399 2.236 2.775 -0.366 2.269 2.751 1.338 -0.138 -0.175 0.022
H12 1.095 2.852 1.918 1.089 2.815 1.942 -0.513 -1.201 1.070 0.037
H13 -0.841 0.631 0.799 -0.832 0.625 0.788 0.753 -0.011 -0.134 0.004
H14 0.631 1.151 -0.045 0.615 1.171 -0.013 -0.018 0.221 0.202 0.006
H15 0.129 -1.690 0.910 0.129 -1.702 0.924 -0.143 -0.148 0.297 0.003
H16 1.550 -1.161 0.115 1.565 -1.152 0.105 0.482 0.000 -0.068 0.004
H17 -0.647 -1.736 -4.238 -0.649 -1.711 -4.233 -0.614 0.220 0.771 0.005
H18 -2.085 -2.332 -3.420 -2.083 -2.339 -3.406 -1.005 -0.903 0.135 0.003

Sum of the work: 0.256 eV. Energy above the relaxed shape: 0.261 eV

C=C/C=C(\C)c1ccc(C#N)cc1:

atom x y z x0 y0 z0 Fx Fy Fz work
C1 -2.739 -0.784 -3.315 -2.713 -0.804 -3.277 2.202 -0.735 2.491 0.083
C2 -1.906 -1.336 -2.385 -1.886 -1.313 -2.353 0.110 0.734 0.891 0.024
C3 -1.162 -0.509 -1.399 -1.177 -0.481 -1.399 -0.562 1.230 -0.431 0.021
C4 -0.260 -0.873 -0.438 -0.307 -0.895 -0.455 -2.111 -2.901 -3.018 0.107
C5 0.103 -2.350 -0.300 0.095 -2.332 -0.276 2.758 1.970 1.278 0.022
C6 0.332 0.075 0.371 0.336 0.092 0.438 4.041 1.309 4.114 0.157
C7 -0.265 1.249 0.784 -0.304 1.289 0.788 -1.105 3.255 0.918 0.088
C8 0.299 2.267 1.617 0.310 2.219 1.609 1.851 -5.109 -1.184 0.138
C9 1.610 1.917 2.144 1.588 1.966 2.112 -6.122 11.636 2.911 0.306
C10 2.195 3.000 2.999 2.226 2.920 2.971 -5.370 -9.642 -7.501 0.407
N11 2.704 3.724 3.613 2.745 3.687 3.666 5.356 8.124 6.765 0.139
C12 2.210 0.916 1.763 2.235 0.773 1.790 7.119 -11.005 -1.634 0.854
C13 1.624 -0.152 1.045 1.608 -0.151 0.969 -2.884 1.540 -2.512 0.119
H14 -2.844 0.261 -3.348 -2.884 0.262 -3.347 -0.165 1.072 -0.243 0.004
H15 -3.253 -1.405 -3.949 -3.233 -1.440 -3.978 -1.215 -1.090 -1.455 0.028
H16 -1.803 -2.409 -2.212 -1.740 -2.384 -2.318 -0.212 0.232 -0.657 0.031
H17 -1.389 0.588 -1.474 -1.366 0.583 -1.493 0.269 -1.054 -0.022 0.006
H18 1.167 -2.525 -0.686 1.094 -2.511 -0.676 -1.499 0.013 0.446 0.057
H19 0.097 -2.566 0.777 0.117 -2.595 0.782 0.136 -0.244 -0.267 0.004
H20 -0.584 -2.958 -0.771 -0.586 -3.009 -0.779 -1.140 -1.254 -1.042 0.037
H21 -1.284 1.494 0.511 -1.307 1.482 0.435 -0.069 -0.318 -0.383 0.017
H22 -0.280 3.070 1.904 -0.198 3.134 1.878 -0.803 1.649 0.625 0.012
H23 3.249 0.608 2.154 3.221 0.576 2.185 -1.580 1.026 -0.510 -0.002
H24 2.091 -1.043 0.706 2.125 -1.070 0.730 0.993 -0.443 0.421 0.028

Sum of the work: 2.688 eV. Energy above the relaxed shape: 2.547 eV

NC[C@H](CCF)OC(F)(F)F:

atom x y z x0 y0 z0 Fx Fy Fz work
N1 2.335 -0.197 0.384 2.350 -0.222 0.374 0.550 -0.734 -0.028 0.013
C2 1.012 -0.451 0.906 1.015 -0.446 0.914 -0.079 0.095 -0.036 0.000
C3 -0.013 -0.397 -0.203 0.000 -0.436 -0.217 0.524 -1.807 -1.138 0.047
C4 -0.018 0.830 -1.077 -0.021 0.819 -1.069 0.116 0.358 0.640 0.000
C5 -0.254 2.113 -0.306 -0.262 2.097 -0.303 -0.559 -0.644 0.708 0.008
F6 0.864 2.498 0.424 0.888 2.453 0.409 0.297 -0.208 0.021 0.008
O7 -1.331 -0.559 0.367 -1.312 -0.571 0.395 0.207 0.472 1.062 0.014
C8 -1.981 -1.673 0.102 -1.979 -1.681 0.082 0.602 -0.958 -0.949 0.014
F9 -2.198 -1.754 -1.224 -2.219 -1.787 -1.233 -0.418 -0.300 -0.069 0.010
F10 -3.136 -1.690 0.731 -3.141 -1.669 0.712 0.185 -0.028 0.026 -0.001
F11 -1.296 -2.826 0.405 -1.323 -2.796 0.435 -0.533 1.065 0.123 0.025
H12 3.039 -0.645 0.974 3.047 -0.610 0.991 -0.321 0.537 -0.403 0.005
H13 2.526 0.787 0.274 2.531 0.770 0.306 0.049 -0.009 0.254 0.004
H14 0.983 -1.431 1.375 0.978 -1.430 1.379 -0.022 -0.117 -0.131 0.000
H15 0.713 0.253 1.647 0.712 0.286 1.667 -0.241 0.665 0.821 0.019
H16 0.204 -1.274 -0.866 0.184 -1.295 -0.862 -0.314 0.672 0.452 -0.003
H17 0.935 0.901 -1.594 0.922 0.896 -1.610 0.045 -0.070 -0.165 0.001
H18 -0.814 0.683 -1.799 -0.815 0.711 -1.810 -0.062 0.207 -0.211 0.004
H19 -0.474 2.921 -0.953 -0.482 2.921 -0.979 -0.266 0.771 -0.730 0.011
H20 -1.078 1.994 0.414 -1.070 1.993 0.418 0.239 0.032 -0.246 0.000

Sum of the work: 0.180 eV. Energy above the relaxed shape: 0.180 eV

CP(C)[C@@H]1C=C[C@@H]([N+](=O)[O-])C=C1:

atom x y z x0 y0 z0 Fx Fy Fz work
C1 -1.414 1.516 -2.400 -1.379 1.522 -2.440 2.629 -0.065 -2.402 0.094
P2 -0.146 1.916 -1.161 -0.133 1.920 -1.149 0.504 0.247 0.427 0.006
C3 1.266 0.855 -1.688 1.236 0.834 -1.702 -0.855 -1.118 -1.054 0.032
C4 -0.780 0.920 0.292 -0.802 0.918 0.298 -0.269 0.406 0.603 0.004
C5 0.219 1.024 1.427 0.195 1.024 1.405 -1.071 -0.324 -1.269 0.027
C6 0.906 -0.020 1.854 0.909 -0.007 1.853 0.826 0.673 0.695 0.005
C7 0.750 -1.379 1.301 0.741 -1.391 1.303 -0.305 0.031 1.163 0.002
N8 0.638 -2.323 2.488 0.641 -2.343 2.493 0.082 -1.430 0.943 0.017
O9 -0.433 -2.931 2.685 -0.425 -2.888 2.715 1.688 1.015 -0.086 0.027
O10 1.689 -2.459 3.148 1.659 -2.476 3.153 -1.592 0.132 -0.659 0.021
C11 -0.413 -1.522 0.450 -0.444 -1.543 0.412 -2.052 -1.576 -1.832 0.083
C12 -1.133 -0.487 -0.008 -1.135 -0.494 -0.032 -0.555 -0.445 -0.795 0.012
H13 -1.107 2.028 -3.377 -1.102 2.043 -3.355 -0.364 -0.512 1.275 0.009
H14 -1.435 0.462 -2.643 -1.445 0.455 -2.652 -0.295 -0.296 0.104 0.002
H15 -2.335 1.901 -2.143 -2.358 1.890 -2.132 -2.012 0.643 0.654 0.023
H16 0.907 -0.216 -1.855 0.915 -0.197 -1.857 0.572 1.204 0.356 0.013
H17 1.619 1.215 -2.677 1.628 1.229 -2.640 0.004 -0.091 0.702 0.012
H18 2.062 0.887 -0.944 2.041 0.856 -0.968 -0.035 0.005 -0.172 0.002
H19 -1.701 1.473 0.555 -1.713 1.459 0.576 0.282 -0.141 0.050 0.000
H20 0.370 1.995 1.828 0.368 2.009 1.820 0.223 0.642 0.365 0.003
H21 1.655 0.139 2.625 1.650 0.115 2.631 -0.106 -0.297 -0.076 0.004
H22 1.652 -1.716 0.857 1.664 -1.723 0.823 0.917 -0.307 -0.568 0.016
H23 -0.736 -2.568 0.135 -0.726 -2.548 0.133 0.627 1.486 0.577 0.017
H24 -2.008 -0.664 -0.704 -1.983 -0.664 -0.685 1.155 0.120 0.999 0.024

Sum of the work: 0.457 eV. Energy above the relaxed shape: 0.459 eV